# Effects of one substituent (computed, gas phase, 298.15 K, ±0.6 kcal/mol)

## Bond dissociation enthalpy

substituent      molecule                  product                            bond dissociation enthalpy (kcal/mol)
phenyl           CCC1CN(c2ccccc2)CCO1      CCC1CN(c2ccccc2)[CH]CO1 + [H]      91.3
isopropyl        CCC1CN(C(C)C)CCO1         CCC1CN(C(C)C)[CH]CO1 + [H]         91.9
tert-butyl       CCC1CN(C(C)(C)C)CCO1      CCC1CN(C(C)(C)C)[CH]CO1 + [H]      92.1
vinyl            C=CN1CCOC(CC)C1           C=CN1[CH]COC(CC)C1 + [H]           92.6
H                CCC1CNCCO1                CCC1CN[CH]CO1 + [H]                92.9
ethyl            CCC1CN(CC)CCO1            CCC1CN(CC)[CH]CO1 + [H]            93.0
methyl           CCC1CN(C)CCO1             CCC1CN(C)[CH]CO1 + [H]             93.1
acetyl           CCC1CN(C(C)=O)CCO1        CCC1CN(C(C)=O)[CH]CO1 + [H]        93.1
dimethylamino    CCC1CN(N(C)C)CCO1         CCC1CN(N(C)C)[CH]CO1 + [H]         93.1
aminomethyl      CCC1CN(CN)CCO1            CCC1CN(CN)[CH]CO1 + [H]            93.2
carbamoyl        CCC1CN(C(N)=O)CCO1        CCC1CN(C(N)=O)[CH]CO1 + [H]        93.3
hydroxymethyl    CCC1CN(CO)CCO1            CCC1CN(CO)[CH]CO1 + [H]            93.4
amino            CCC1CN(N)CCO1             CCC1CN(N)[CH]CO1 + [H]             94.0
cyclopropyl      CCC1CN(C2CC2)CCO1         CCC1CN(C2CC2)[CH]CO1 + [H]         94.1
methoxycarbonyl  CCC1CN(C(=O)OC)CCO1       CCC1CN(C(=O)OC)[CH]CO1 + [H]       94.2
benzyl           CCC1CN(Cc2ccccc2)CCO1     CCC1CN(Cc2ccccc2)[CH]CO1 + [H]     94.2
nitro            CCC1CN([N+](=O)[O-])CCO1  CCC1CN([N+](=O)[O-])[CH]CO1 + [H]  94.3
formyl           CCC1CN(C=O)CCO1           CCC1CN(C=O)[CH]CO1 + [H]           94.3
methylthio       CCC1CN(SC)CCO1            CCC1CN(SC)[CH]CO1 + [H]            94.4
ethynyl          C#CN1CCOC(CC)C1           C#CN1[CH]COC(CC)C1 + [H]           94.4
carboxy          CCC1CN(C(=O)O)CCO1        CCC1CN(C(=O)O)[CH]CO1 + [H]        94.5
acetamido        CCC1CN(NC(C)=O)CCO1       CCC1CN(NC(C)=O)[CH]CO1 + [H]       95.0
mercapto         CCC1CN(S)CCO1             CCC1CN(S)[CH]CO1 + [H]             95.3
cyano            CCC1CN(C#N)CCO1           CCC1CN(C#N)[CH]CO1 + [H]           95.8
methylsulfonyl   CCC1CN(S(C)(=O)=O)CCO1    CCC1CN(S(C)(=O)=O)[CH]CO1 + [H]    96.0
methoxy          CCC1CN(OC)CCO1            CCC1CN(OC)[CH]CO1 + [H]            96.2
acetoxy          CCC1CN(OC(C)=O)CCO1       CCC1CN(OC(C)=O)[CH]CO1 + [H]       96.2
trifluoromethyl  CCC1CN(C(F)(F)F)CCO1      CCC1CN(C(F)(F)F)[CH]CO1 + [H]      96.3
hydroxy          CCC1CN(O)CCO1             CCC1CN(O)[CH]CO1 + [H]             96.3

substituent      molecule                          product                                   bond dissociation enthalpy (kcal/mol)
carbamoyl        CCc1c[nH]c2cc(C(N)=O)ccc12        CCc1c[nH]c2cc(C(N)=O)[c]cc12 + [H]        111.0
dimethylamino    CCc1c[nH]c2cc(N(C)C)ccc12         CCc1c[nH]c2cc(N(C)C)[c]cc12 + [H]         111.5
tert-butyl       CCc1c[nH]c2cc(C(C)(C)C)ccc12      CCc1c[nH]c2cc(C(C)(C)C)[c]cc12 + [H]      111.6
acetyl           CCc1c[nH]c2cc(C(C)=O)ccc12        CCc1c[nH]c2cc(C(C)=O)[c]cc12 + [H]        112.1
isopropyl        CCc1c[nH]c2cc(C(C)C)ccc12         CCc1c[nH]c2cc(C(C)C)[c]cc12 + [H]         112.3
cyclopropyl      CCc1c[nH]c2cc(C3CC3)ccc12         CCc1c[nH]c2cc(C3CC3)[c]cc12 + [H]         112.3
aminomethyl      CCc1c[nH]c2cc(CN)ccc12            CCc1c[nH]c2cc(CN)[c]cc12 + [H]            112.7
benzyl           CCc1c[nH]c2cc(Cc3ccccc3)ccc12     CCc1c[nH]c2cc(Cc3ccccc3)[c]cc12 + [H]     112.8
phenyl           CCc1c[nH]c2cc(-c3ccccc3)ccc12     CCc1c[nH]c2cc(-c3ccccc3)[c]cc12 + [H]     112.8
methyl           CCc1c[nH]c2cc(C)ccc12             CCc1c[nH]c2cc(C)[c]cc12 + [H]             112.8
methylthio       CCc1c[nH]c2cc(SC)ccc12            CCc1c[nH]c2cc(SC)[c]cc12 + [H]            112.8
ethyl            CCc1ccc2c(CC)c[nH]c2c1            CCc1[c]cc2c(CC)c[nH]c2c1 + [H]            112.8
H                CCc1c[nH]c2ccccc12                CCc1c[nH]c2cc[c]cc12 + [H]                113.0
hydroxymethyl    CCc1c[nH]c2cc(CO)ccc12            CCc1c[nH]c2cc(CO)[c]cc12 + [H]            113.0
vinyl            C=Cc1ccc2c(CC)c[nH]c2c1           C=Cc1[c]cc2c(CC)c[nH]c2c1 + [H]           113.2
acetamido        CCc1c[nH]c2cc(NC(C)=O)ccc12       CCc1c[nH]c2cc(NC(C)=O)[c]cc12 + [H]       113.2
mercapto         CCc1c[nH]c2cc(S)ccc12             CCc1c[nH]c2cc(S)[c]cc12 + [H]             113.2
methoxy          CCc1c[nH]c2cc(OC)ccc12            CCc1c[nH]c2cc(OC)[c]cc12 + [H]            113.2
amino            CCc1c[nH]c2cc(N)ccc12             CCc1c[nH]c2cc(N)[c]cc12 + [H]             113.5
hydroxy          CCc1c[nH]c2cc(O)ccc12             CCc1c[nH]c2cc(O)[c]cc12 + [H]             113.5
formyl           CCc1c[nH]c2cc(C=O)ccc12           CCc1c[nH]c2cc(C=O)[c]cc12 + [H]           113.7
methoxycarbonyl  CCc1c[nH]c2cc(C(=O)OC)ccc12       CCc1c[nH]c2cc(C(=O)OC)[c]cc12 + [H]       113.9
carboxy          CCc1c[nH]c2cc(C(=O)O)ccc12        CCc1c[nH]c2cc(C(=O)O)[c]cc12 + [H]        114.1
ethynyl          C#Cc1ccc2c(CC)c[nH]c2c1           C#Cc1[c]cc2c(CC)c[nH]c2c1 + [H]           114.2
bromo            CCc1c[nH]c2cc(Br)ccc12            CCc1c[nH]c2cc(Br)[c]cc12 + [H]            114.3
trifluoromethyl  CCc1c[nH]c2cc(C(F)(F)F)ccc12      CCc1c[nH]c2cc(C(F)(F)F)[c]cc12 + [H]      114.3
methylsulfonyl   CCc1c[nH]c2cc(S(C)(=O)=O)ccc12    CCc1c[nH]c2cc(S(C)(=O)=O)[c]cc12 + [H]    114.6
chloro           CCc1c[nH]c2cc(Cl)ccc12            CCc1c[nH]c2cc(Cl)[c]cc12 + [H]            114.7
cyano            CCc1c[nH]c2cc(C#N)ccc12           CCc1c[nH]c2cc(C#N)[c]cc12 + [H]           114.8
acetoxy          CCc1c[nH]c2cc(OC(C)=O)ccc12       CCc1c[nH]c2cc(OC(C)=O)[c]cc12 + [H]       114.9
fluoro           CCc1c[nH]c2cc(F)ccc12             CCc1c[nH]c2cc(F)[c]cc12 + [H]             115.4
nitro            CCc1c[nH]c2cc([N+](=O)[O-])ccc12  CCc1c[nH]c2cc([N+](=O)[O-])[c]cc12 + [H]  115.6

## Proton affinity

substituent                molecule                                product                                     proton affinity (kcal/mol)
trifluoromethyl            C=C(C)c1cc(C(F)(F)F)on1                 C=C(C)c1cc(C(F)(F)F)o[nH+]1                 201.0
carbamoyl                  C=C(C)c1cc(C(N)=O)on1                   C=C(C)c1cc(C(N)=O)o[nH+]1                   206.3
4-nitrophenyl              C=C(C)c1cc(-c2ccc([N+](=O)[O-])cc2)on1  C=C(C)c1cc(-c2ccc([N+](=O)[O-])cc2)o[nH+]1  209.6
H                          C=C(C)c1ccon1                           C=C(C)c1cco[nH+]1                           209.7
4-(trifluoromethyl)phenyl  C=C(C)c1cc(-c2ccc(C(F)(F)F)cc2)on1      C=C(C)c1cc(-c2ccc(C(F)(F)F)cc2)o[nH+]1      212.2
4-fluorophenyl             C=C(C)c1cc(-c2ccc(F)cc2)on1             C=C(C)c1cc(-c2ccc(F)cc2)o[nH+]1             215.3
4-aminophenyl              C=C(C)c1cc(-c2ccc(N)cc2)on1             C=C(C)c1cc(-c2ccc(N)cc2)o[nH+]1             223.2